# Computed geometry (gas phase, Å, at the energy minimum)

22
C7H4N6O5
N 1.514 -2.945 -1.065
N 1.340 -2.140 -2.116
N 2.282 -2.688 -4.376
C -0.204 3.361 0.428
C -0.778 4.405 1.003
C -1.675 -0.563 0.777
O 1.122 -3.930 1.446
O -1.994 -1.709 0.618
H 0.693 3.365 -0.169
C 1.848 -2.440 -3.334
H -0.329 5.377 0.882
O -2.358 0.273 1.546
N 0.873 -2.761 1.246
C -0.438 -0.046 0.072
H -1.964 1.156 1.495
N 0.012 1.148 -0.058
O 0.615 -1.907 2.087
C 0.892 -2.283 -0.118
C 0.353 -1.077 -0.614
O -0.770 2.101 0.563
H -1.681 4.313 1.587
N 0.647 -1.009 -1.901

Structure: C=CO/N=C(\C(=O)O)c1nn(C#N)nc1[N+](=O)[O-]

24
C8H7F3O5S
O -2.786 -2.599 1.310
H 0.580 2.841 -3.634
C -0.288 0.561 -0.471
C 2.056 1.049 0.646
H 0.550 -3.463 1.942
H -2.220 -0.574 -0.641
O 0.579 2.403 -1.605
H -0.852 -4.533 2.219
C 0.720 0.391 0.436
F 1.926 2.329 0.987
H -0.484 -3.973 0.560
H -0.420 3.907 -2.630
C -1.282 -0.411 -0.143
O -1.396 -1.977 3.282
O -1.322 1.482 -2.380
H 1.362 4.011 -2.532
C -0.799 -1.074 0.935
C -0.415 1.516 -1.589
C 0.514 3.354 -2.678
C -0.454 -3.720 1.615
S -1.515 -2.345 1.909
O 0.423 -0.600 1.301
F 2.801 0.993 -0.457
F 2.721 0.432 1.618

Structure: COC(=O)c1cc(S(C)(=O)=O)oc1C(F)(F)F

29
C9H12F2N5P
H -3.187 0.953 0.705
N 1.062 -2.593 -3.611
C 0.167 -2.940 -2.734
H -0.698 -3.550 -2.917
N 1.448 -0.039 0.042
H -1.692 4.502 1.896
H -2.405 1.369 2.247
N 0.231 0.790 1.702
H 2.804 -1.589 0.063
P -1.465 2.638 0.373
H 1.719 -0.692 2.057
C 1.184 -0.046 1.380
C -0.902 3.778 1.698
H -0.018 4.321 1.367
H 3.135 -0.368 -1.173
C -0.287 -2.522 -0.291
F -1.332 -3.325 -0.522
C 0.588 0.874 -0.521
F 0.488 -3.099 0.651
H -3.595 2.468 1.509
C -2.786 1.767 1.307
N 1.989 -1.797 -2.960
N 0.462 -2.407 -1.506
H -0.633 -1.560 0.083
C 1.620 -1.701 -1.714
C -0.160 1.384 0.509
C 2.348 -0.925 -0.671
H 0.584 1.078 -1.578
H -0.669 3.232 2.611

Structure: CP(C)c1cn(Cc2nncn2C(F)F)cn1

21
C6H12O3
H -1.270 -0.484 2.092
O 0.989 -2.102 -0.125
H 1.912 1.111 0.203
H 0.704 0.621 -2.063
C -1.031 -0.019 -0.948
H 0.256 1.308 1.960
C 0.132 0.516 1.217
H -2.813 1.265 0.273
C -0.880 0.984 0.182
H 2.302 -0.906 -1.071
C 0.318 -0.295 -1.604
O -0.350 -0.660 1.865
H 2.137 -0.224 1.332
H -1.440 -0.946 -0.543
H 0.210 -1.038 -2.392
C 1.332 -0.803 -0.582
C 1.468 0.185 0.575
O -2.096 1.174 0.902
H 0.400 -1.989 0.630
H -1.745 0.360 -1.683
H -0.532 1.943 -0.220

Structure: O[C@H]1CC[C@@H](O)[C@@H](O)C1

29
C10H10N6OS2
H -1.048 1.429 -5.763
O -2.119 1.226 0.093
C 2.911 -0.821 3.213
C -1.547 0.473 -0.666
C -2.028 1.995 -2.601
N 3.688 -0.472 5.457
H -2.546 2.652 -1.918
N -0.795 -0.050 -2.893
S 2.690 -1.193 1.538
N -0.661 0.192 -4.195
N 2.494 -0.088 5.248
H -2.308 3.125 -4.412
C -0.889 -0.805 -0.200
H -0.232 -1.377 2.963
H 1.011 0.245 -0.709
N 2.009 -0.266 3.993
C -1.451 0.816 -2.124
C -0.103 -1.515 1.894
C 0.664 -0.647 -0.192
H -1.160 -1.596 -0.898
H -1.709 -0.297 1.574
H 1.118 -1.508 -0.681
C -1.195 1.301 -4.700
C 0.990 -0.626 1.302
S 4.366 -1.123 4.052
H 0.914 0.380 1.713
C -1.895 2.243 -3.946
H 0.136 -2.563 1.697
N -1.306 -1.132 1.162

Structure: O=C(c1cccnn1)[C@H]1C[C@H](Sc2nnns2)CN1

49
C18H25F3N2O
H -5.174 2.165 0.216
C -2.519 1.973 1.266
O -4.238 3.958 -0.238
H 2.741 -2.098 -1.647
C 0.589 -0.643 -0.737
H 0.259 1.667 0.914
H 5.570 -3.956 0.981
C -0.201 2.331 0.177
C 3.033 -2.395 -0.647
C 4.264 -3.029 -0.461
C 4.630 -3.450 0.819
H -1.937 3.564 -0.056
C 0.875 -1.495 0.251
H -5.661 3.541 1.212
F -2.419 0.134 -2.647
H -4.917 4.194 -0.872
H 1.357 -0.422 -1.471
C -3.776 2.705 1.763
H 1.866 -2.468 2.531
F -1.463 -1.756 -2.290
H 4.045 -3.584 2.871
H 4.888 -2.656 -2.345
H -1.226 -0.254 1.078
H -3.744 0.315 0.707
C 2.167 -2.177 0.421
C -1.756 -0.191 0.127
C -0.716 0.086 -0.971
H -3.192 1.249 -0.661
N 5.064 -3.282 -1.578
H -3.480 3.615 2.290
H 6.616 -4.436 -1.167
C 3.760 -3.245 1.885
C -1.253 -0.434 -2.306
H -1.230 2.066 -1.689
H -1.220 3.642 1.538
H -4.288 2.069 2.490
H 0.137 -1.715 1.013
H 6.805 -2.888 -0.667
C -1.480 2.957 0.726
C -4.809 3.067 0.715
H -2.181 -1.180 -0.046
H 0.472 1.677 -1.773
C 2.536 -2.623 1.696
C -2.877 0.841 0.299
N 6.451 -3.471 -1.419
C -0.414 1.588 -1.144
H -2.074 1.497 2.149
F -0.399 -0.190 -3.313
H 0.518 3.134 0.006

Structure: NNc1cccc(/C=C/[C@]2(C(F)(F)F)CCC[C@@H](CCO)CC2)c1